# Conformers of CC(=O)N[C@@H]1C[C@H]2CCS[C@H]2N1C(N)=O (calculated, isolated molecules, atoms numbered as in the SMILES, hydrogens last, machine-learned potential, ±0.004 eV)

{"conformer": "1", "shape": "C1-C2-N4-C5 167°; C2-N4-C5-C6 55°; C11-N12-C13-N14 13°; N12-C13-N14-H29 35°", "energy_above_the_lowest_ev": 0.000}
{"conformer": "2", "shape": "C1-C2-N4-C5 -178°; C2-N4-C5-C6 -150°; C11-N12-C13-N14 170°; N12-C13-N14-H29 21°; hydrogen bond N14-H···O3 1.91 Å", "energy_above_the_lowest_ev": 0.004}
{"conformer": "3", "shape": "C1-C2-N4-C5 169°; C2-N4-C5-C6 48°; C11-N12-C13-N14 -4°; N12-C13-N14-H29 32°", "energy_above_the_lowest_ev": 0.013}
{"conformer": "4", "shape": "C1-C2-N4-C5 -163°; C2-N4-C5-C6 -72°; C11-N12-C13-N14 21°; N12-C13-N14-H29 35°", "energy_above_the_lowest_ev": 0.064}
{"conformer": "5", "shape": "C1-C2-N4-C5 168°; C2-N4-C5-C6 60°; C11-N12-C13-N14 12°; N12-C13-N14-H29 33°", "energy_above_the_lowest_ev": 0.072}